Geometry, computed (gas phase, Å, at the energy minimum)

C[Si](C)(C)[C@@H](Cl)CB(O)O, C5H14BClO2Si

24
C[Si](C)(C)[C@@H](Cl)CB(O)O C5H14BClO2Si
H -0.9487 -0.2430 3.0727
H -1.7104 -1.7648 -0.8483
H -0.2525 -1.8592 3.1560
C 0.0587 0.7969 0.1616
H -1.8695 -2.6591 0.6597
O -0.4127 2.4168 -3.2770
H 0.9929 3.2638 -0.5765
C -1.7045 -1.6666 0.2374
C 0.1129 0.8729 -1.3620
H 2.2963 -1.5238 0.5580
H -0.3443 3.3139 -3.6116
H -2.5517 -1.0420 0.5244
H 1.3423 -2.0582 -0.8285
H 1.3044 -2.9782 0.6726
H -0.7471 1.4239 0.5475
H 0.8031 -0.4447 3.1167
Cl 1.5656 1.5378 0.8743
Si -0.0941 -0.9581 0.8651
B 0.1097 2.3120 -2.0225
C -0.1227 -0.8652 2.7253
H 0.9915 0.3246 -1.7163
O 0.5828 3.4413 -1.4280
H -0.7496 0.3286 -1.7590
C 1.3478 -1.9696 0.2584

Rotational constants (GHz): 1.391, 0.563, 0.467

C[Si](C)(C)[C@@H](Cl)CCl, C5H12Cl2Si

20
C[Si](C)(C)[C@@H](Cl)CCl C5H12Cl2Si
H -0.2763 1.5265 2.3379
H 1.0614 -2.1032 -1.1081
H -2.5607 -0.4817 -0.6485
Si -0.3815 0.3141 0.1828
C -0.9826 0.8424 1.8649
C 1.8070 -1.3922 -0.7644
H -1.2542 -1.1504 -1.6202
H -1.6079 -1.8267 -0.0238
H -1.9346 1.3669 1.7659
H 2.7191 -1.9221 -0.5071
H 2.0678 0.1141 0.7378
Cl 2.2019 -0.3268 -2.1452
C 1.2930 -0.5785 0.4087
H 0.0325 1.5796 -1.9193
H -1.0848 2.4297 -0.8459
Cl 1.1088 -1.7715 1.7566
H -1.1274 -0.0060 2.5312
H 0.6459 2.4568 -0.5207
C -1.5554 -0.9027 -0.6013
C -0.1721 1.8317 -0.8813

Rotational constants (GHz): 1.247, 0.957, 0.662

C[Si](C)(C)[C@@H](Cl)Cc1ccc([N+](=O)[O-])cc1, C11H16ClNO2Si

32
C[Si](C)(C)[C@@H](Cl)Cc1ccc([N+](=O)[O-])cc1 C11H16ClNO2Si
H 1.0849 0.1309 -1.3294
H -0.3692 0.3982 1.3352
C -1.2491 -2.0153 -0.1542
C -0.6817 -1.0147 -0.9458
H -2.8638 -3.4356 0.0578
C 0.5563 -0.3008 -0.4788
C -2.4717 -1.2991 -2.5507
C -1.3037 -0.6675 -2.1444
O -4.6989 -3.8159 -1.4157
H 0.7326 3.7060 1.9956
C 2.7404 0.2422 2.2066
H -2.9676 -1.0395 -3.4724
H -0.8749 0.1096 -2.7614
H 3.1240 -0.5171 1.5241
H 2.1336 3.3482 3.0105
H 3.7459 2.7921 0.3573
C 0.2687 0.7983 0.5443
H 1.2289 -1.0222 -0.0064
C -2.4151 -2.6591 -0.5409
C 1.2719 2.9088 2.5059
H -0.7704 -2.2973 0.7748
C 2.8603 2.3092 -0.0588
N -4.2435 -2.9554 -2.1551
Si 1.8141 1.5934 1.3061
H 3.5935 0.6624 2.7418
H 2.1047 -0.2541 2.9419
Cl -0.7167 2.1014 -0.2267
C -3.0073 -2.2842 -1.7372
H 2.3043 3.0567 -0.6249
H 3.2003 1.5396 -0.7532
H 0.6136 2.4942 3.2707
O -4.7442 -2.6133 -3.2163

Rotational constants (GHz): 1.107, 0.168, 0.160